**Calculated enthalpies of isomers of C4H6N2O4 (isolated molecules, 298.15 K, from a machine-learned potential, ±0.8 kJ/mol)**

isomer: relative enthalpy (kJ/mol)
NC(=O)/C=C\[C@H](O)[N+](=O)[O-]: 0
NC(=O)/C=C/[C@H](O)[N+](=O)[O-]: 1